Electron affinities of radicals, calculated (gas phase, 298.15 K, ±2 kJ/mol):

radical                                 anion                                    electron affinity (kJ/mol)
CC[C]1CC(CC)OC1=O                       CC[C-]1CC(CC)OC1=O                       154
COC(=S)[CH]C=O                          COC(=S)[CH-]C=O                          289
[NH]Cc1cccc(S(=O)(=O)NC[N+](=O)[O-])c1  [NH-]Cc1cccc(S(=O)(=O)NC[N+](=O)[O-])c1  159
NCc1cccc(S(=O)(=O)[N]C[N+](=O)[O-])c1   NCc1cccc(S(=O)(=O)[N-]C[N+](=O)[O-])c1   393
CN(CCc1ccccc1)C(=O)[CH]Cl               CN(CCc1ccccc1)C(=O)[CH-]Cl               181